## Calculated reaction thermochemistry (gas phase, 298.15 K, ±3 kJ/mol)

{"reaction": "C#CCOC(=O)C(N)CN + chlorine, ClCl -> C#CCOC(=O)C(N)(Cl)CN + hydrogen chloride, Cl", "type": "chlorination of a saturated carbon", "delta_h_kj_per_mol": -140.9, "gibbs_energy_of_reaction_kj_per_mol": -137.8, "log10_k": 24.1}
{"reaction": "C#CCOC(=O)C(N)CO + methane, C -> acetylene, C#C + CCOC(=O)C(N)CO", "type": "exchange of groups with methane", "delta_h_kj_per_mol": 8.7, "gibbs_energy_of_reaction_kj_per_mol": 8.7, "log10_k": -1.5}
{"reaction": "C#CCOC(=O)C(N)Cc1ccccc1 + chlorine, ClCl -> C#CCOC(=O)C(N)(Cl)Cc1ccccc1 + hydrogen chloride, Cl", "type": "chlorination of a saturated carbon", "delta_h_kj_per_mol": -134.3, "gibbs_energy_of_reaction_kj_per_mol": -130.7, "log10_k": 22.9}
{"reaction": "C#CCOC(=O)C(N)F + chlorine, ClCl -> C#CC(Cl)OC(=O)C(N)F + hydrogen chloride, Cl", "type": "chlorination of a saturated carbon", "delta_h_kj_per_mol": -107.3, "gibbs_energy_of_reaction_kj_per_mol": -104.3, "log10_k": 18.3}